## Computed bond lengths and angles (isolated molecules, atoms numbered as in the SMILES, hydrogens last)

### CN[C@@]1(C(N)=O)CC[C@@H]2[C@@H](CCNC[C@]2(C=O)Nc2cnns2)C1

bond: length (Å)
C1-N2: 1.457
N2-C3: 1.467
C3-C4: 1.542
C4-N5: 1.352
C4=O6: 1.217
C3-C7: 1.537
C7-C8: 1.525
C8-C9: 1.527
C9-C10: 1.545
C10-C11: 1.537
C11-C12: 1.524
C12-N13: 1.458
N13-C14: 1.457
C14-C15: 1.545
C15-C16: 1.532
C16=O17: 1.208
C15-N18: 1.460
N18-C19: 1.372
C19:C20: 1.383
C20:N21: 1.354
N21:N22: 1.282
N22:S23: 1.707
C10-C24: 1.537
C24-C3: 1.535
C15-C9: 1.558
S23:C19: 1.710

angle: value (degrees)
C1-N2-C3: 116.2
N2-C3-C4: 108.3
N2-C3-C7: 108.1
N2-C3-C24: 116.4
C4-C3-C7: 105.3
C4-C3-C24: 108.9
C7-C3-C24: 109.3
C3-C4-N5: 114.1
C3-C4-O6: 122.5
N5-C4-O6: 123.2
C3-C7-C8: 113.5
C7-C8-C9: 110.1
C8-C9-C10: 110.0
C8-C9-C15: 114.0

### CN[C@@]1(C(N)=O)CC[C@@H]2[C@H](CCNC[C@@]2(C=O)Nc2cnns2)C1

bond: length (Å)
C1-N2: 1.460
N2-C3: 1.469
C3-C4: 1.541
C4-N5: 1.352
C4=O6: 1.220
C3-C7: 1.545
C7-C8: 1.529
C8-C9: 1.529
C9-C10: 1.551
C10-C11: 1.536
C11-C12: 1.520
C12-N13: 1.463
N13-C14: 1.452
C14-C15: 1.541
C15-C16: 1.521
C16=O17: 1.209
C15-N18: 1.455
N18-C19: 1.365
C19:C20: 1.382
C20:N21: 1.361
N21:N22: 1.278
N22:S23: 1.710
C10-C24: 1.542
C24-C3: 1.537
C15-C9: 1.559
S23:C19: 1.712

angle: value (degrees)
C1-N2-C3: 114.7
N2-C3-C4: 107.4
N2-C3-C7: 114.5
N2-C3-C24: 106.7
C4-C3-C7: 110.5
C4-C3-C24: 108.7
C7-C3-C24: 108.8
C3-C4-N5: 114.1
C3-C4-O6: 122.9
N5-C4-O6: 122.9
C3-C7-C8: 113.4
C7-C8-C9: 111.0
C8-C9-C10: 108.7
C8-C9-C15: 110.7

### CN[C@@]1(C(N)=O)CS[C@@](N)(C(F)F)[C@@]1(F)S(=O)(=O)c1ccncn1

bond: length (Å)
C1-N2: 1.462
N2-C3: 1.448
C3-C4: 1.561
C4-N5: 1.361
C4=O6: 1.212
C3-C7: 1.532
C7-S8: 1.811
S8-C9: 1.867
C9-N10: 1.436
C9-C11: 1.536
C11-F12: 1.354
C11-F13: 1.365
C9-C14: 1.552
C14-F15: 1.389
C14-S16: 1.843
S16=O17: 1.428
S16=O18: 1.430
S16-C19: 1.789
C19:C20: 1.381
C20:C21: 1.391
C21:N22: 1.332
N22:C23: 1.335
C23:N24: 1.331
C14-C3: 1.553
N24:C19: 1.326

angle: value (degrees)
C1-N2-C3: 115.8
N2-C3-C4: 110.9
N2-C3-C7: 111.5
N2-C3-C14: 107.5
C4-C3-C7: 110.4
C4-C3-C14: 114.9
C7-C3-C14: 101.3
C3-C4-N5: 117.4
C3-C4-O6: 119.3
N5-C4-O6: 123.1
C3-C7-S8: 106.4
C7-S8-C9: 94.9
S8-C9-N10: 115.5
S8-C9-C11: 105.0

### CN[C@@]1(C(N)=O)CS[C@@](N)(C(F)F)[C@]1(F)S(=O)(=O)c1ccncn1

bond: length (Å)
C1-N2: 1.457
N2-C3: 1.449
C3-C4: 1.567
C4-N5: 1.339
C4=O6: 1.220
C3-C7: 1.543
C7-S8: 1.811
S8-C9: 1.840
C9-N10: 1.452
C9-C11: 1.538
C11-F12: 1.347
C11-F13: 1.362
C9-C14: 1.546
C14-F15: 1.384
C14-S16: 1.866
S16=O17: 1.430
S16=O18: 1.429
S16-C19: 1.794
C19:C20: 1.383
C20:C21: 1.390
C21:N22: 1.334
N22:C23: 1.333
C23:N24: 1.333
C14-C3: 1.553
N24:C19: 1.324

angle: value (degrees)
C1-N2-C3: 120.0
N2-C3-C4: 105.2
N2-C3-C7: 116.1
N2-C3-C14: 107.8
C4-C3-C7: 107.0
C4-C3-C14: 118.1
C7-C3-C14: 103.2
C3-C4-N5: 118.8
C3-C4-O6: 117.7
N5-C4-O6: 123.1
C3-C7-S8: 108.2
C7-S8-C9: 95.6
S8-C9-N10: 109.9
S8-C9-C11: 105.3

### CN[C@@]1(C(N)=O)CS[C@](N)(C(F)F)[C@@]1(F)S(=O)(=O)c1ccncn1

bond: length (Å)
C1-N2: 1.460
N2-C3: 1.448
C3-C4: 1.555
C4-N5: 1.354
C4=O6: 1.216
C3-C7: 1.534
C7-S8: 1.810
S8-C9: 1.861
C9-N10: 1.433
C9-C11: 1.538
C11-F12: 1.344
C11-F13: 1.364
C9-C14: 1.550
C14-F15: 1.381
C14-S16: 1.855
S16=O17: 1.425
S16=O18: 1.431
S16-C19: 1.799
C19:C20: 1.383
C20:C21: 1.392
C21:N22: 1.332
N22:C23: 1.336
C23:N24: 1.331
C14-C3: 1.553
N24:C19: 1.329

angle: value (degrees)
C1-N2-C3: 115.6
N2-C3-C4: 111.0
N2-C3-C7: 111.2
N2-C3-C14: 108.1
C4-C3-C7: 111.3
C4-C3-C14: 113.7
C7-C3-C14: 101.1
C3-C4-N5: 117.5
C3-C4-O6: 120.0
N5-C4-O6: 122.5
C3-C7-S8: 106.4
C7-S8-C9: 93.8
S8-C9-N10: 115.5
S8-C9-C11: 109.2

### CN[C@@]1(C(N)=O)CS[C@](N)(C(F)F)[C@]1(F)S(=O)(=O)c1ccncn1

bond: length (Å)
C1-N2: 1.460
N2-C3: 1.453
C3-C4: 1.562
C4-N5: 1.359
C4=O6: 1.212
C3-C7: 1.533
C7-S8: 1.807
S8-C9: 1.858
C9-N10: 1.442
C9-C11: 1.538
C11-F12: 1.366
C11-F13: 1.344
C9-C14: 1.563
C14-F15: 1.380
C14-S16: 1.851
S16=O17: 1.423
S16=O18: 1.430
S16-C19: 1.795
C19:C20: 1.383
C20:C21: 1.390
C21:N22: 1.333
N22:C23: 1.333
C23:N24: 1.332
C14-C3: 1.560
N24:C19: 1.325

angle: value (degrees)
C1-N2-C3: 113.3
N2-C3-C4: 108.6
N2-C3-C7: 109.0
N2-C3-C14: 109.0
C4-C3-C7: 114.2
C4-C3-C14: 113.3
C7-C3-C14: 102.6
C3-C4-N5: 117.8
C3-C4-O6: 118.4
N5-C4-O6: 123.2
C3-C7-S8: 107.9
C7-S8-C9: 94.8
S8-C9-N10: 114.7
S8-C9-C11: 108.3